## Enthalpies of isomers, computed (isolated molecules, 298.15 K)

### C14H12N2O2 (±0.3 kcal/mol)

isomer	ΔH relative to the lowest isomer listed (kcal/mol)
O=[N+]([O-])c1ccc(C/N=C/c2ccccc2)cc1	0.0
O=[N+]([O-])c1ccc(C/N=C\c2ccccc2)cc1	5.3

### C13H16N4 (±0.3 kcal/mol)

isomer	ΔH relative to the lowest isomer listed (kcal/mol)
N[C@H]1CC[C@@H](/N=C/c2ccc3n[nH]cc3c2)C1	0.0
N[C@H]1CC[C@@H](/N=C\c2ccc3n[nH]cc3c2)C1	6.6
N[C@H]1CC[C@H](/N=C\c2ccc3n[nH]cc3c2)C1	6.6
N[C@H]1CC[C@H](/N=C/c2ccc3n[nH]cc3c2)C1	0.6

### C13H16NO3P (±0.8 kcal/mol)

isomer	ΔH relative to the lowest isomer listed (kcal/mol)
COc1ccc([C@H]2C(=O)NC(=O)[C@@H]2P(C)C)cc1	0.0
CP(C)[C@H]1CC[C@@H](c2ccc([N+](=O)[O-])cc2)C1=O	71.8
CP(C)c1cnc(O[C@H](CO)c2ccccc2)o1	30.7
C=C[C@H](O/C=C/P(C)C)c1ccc([N+](=O)[O-])cc1	109.8

### C12H17N3O2S (±0.8 kcal/mol)

isomer	ΔH relative to the lowest isomer listed (kcal/mol)
O=S(=O)(c1ccncc1)[C@H]1CC[C@H]2CNC[C@H]2N1	23.7
CC[C@H]1CO[C@H](NC(=O)c2cncnc2SC)C1	0.0

### C12H13NO2 (±0.2 kcal/mol)

isomer	ΔH relative to the lowest isomer listed (kcal/mol)
N#C[C@](O)(Cc1ccccc1)C[C@@H]1CO1	0.4
N#C[C@](O)(Cc1ccccc1)C[C@H]1CO1	0.0

### C16H19BO2 (±0.8 kcal/mol)

isomer	ΔH relative to the lowest isomer listed (kcal/mol)
OB(O)c1cccc2cc(CC3CCCC3)ccc12	0.0
CC(C)c1ccccc1Cc1ccc(B(O)O)cc1	2.1